Reaction energies, computed (isolated molecules, 298.15 K, ±0.7 kcal/mol)

reaction,type,heat of reaction (kcal/mol)
CC(Br)C(Cc1ccc(C(F)(F)F)cc1)N=O -> C=CC(Cc1ccc(C(F)(F)F)cc1)N=O + Br,reverse of the addition of hydrogen bromide to the C=C bond,19.1
C=CC(Cc1ccc(C(F)(F)F)c(Cl)c1)N=O + Cl -> C=CC(Cc1ccc(C(F)(F)F)cc1)N=O + ClCl,reverse of the chlorination of the aromatic ring,26.2
O=NC(CCO)Cc1ccccc1 -> C=CC(Cc1ccccc1)N=O + O,reverse of the addition of water to the C=C bond,9.7
CCC(Cc1ccccc1)N=O -> C=CC(Cc1ccccc1)N=O + [H][H],reverse of the hydrogenation of the C=C bond,31.5
O=NC(Cc1cccs1)C(Br)CBr -> C=CC(Cc1cccs1)N=O + BrBr,reverse of the addition of bromine to the C=C bond,28.0
CC(O)C(Cc1cccs1)N=O -> C=CC(Cc1cccs1)N=O + O,reverse of the addition of water to the C=C bond,12.4
C=C(C)CC(CCCBr)N=O -> C=CCC(CC(=C)C)N=O + Br,reverse of the addition of hydrogen bromide to the C=C bond,17.6
C=C(C)CC(CCCCl)N=O -> C=CCC(CC(=C)C)N=O + Cl,reverse of the addition of hydrogen chloride to the C=C bond,14.0